# Calculated heats of reaction (gas phase, 298.15 K, ±0.9 kcal/mol)

| reaction | ΔH (kcal/mol) | ΔG (kcal/mol) |
| --- | --- | --- |
| CSCSCC(C)(C)C + methane, C -> isobutane, CC(C)C + CCSCSC | 5.1 | 2.7 |
| CSCSCC(C)(C)C + hydrogen peroxide, OO -> CSCS(=O)CC(C)(C)C + water, O | -50.8 | -49.6 |
| CS(=O)(=O)c1c[nH]c2cc(F)ccc12 + chlorine, ClCl -> O=S(=O)(CCl)c1c[nH]c2cc(F)ccc12 + hydrogen chloride, Cl | -23.7 | -22.9 |
| CS(=O)(=O)c1c[nH]c2cc(F)ccc12 + nitric acid, O[N+](=O)[O-] -> CS(=O)(=O)c1c[nH]c2cc(F)c([N+](=O)[O-])cc12 + water, O | -22.8 | -21.4 |
| c1cc(CSCc2ccncc2)ccn1 + chlorine, ClCl -> Clc1cc(CSCc2ccncc2)ccn1 + hydrogen chloride, Cl | -31.1 | -30.6 |
| c1cc(CSCc2ccncc2)ccn1 + chlorine, ClCl -> ClC(SCc1ccncc1)c1ccncc1 + hydrogen chloride, Cl | -27.2 | -27.0 |